Tautomers (computed, gas phase, 298.15 K, from a machine-learned potential, ±0.6 kcal/mol)

| tautomer A | tautomer B | ΔH (A to B) (kcal/mol) | ΔG (A to B) (kcal/mol) | B at equilibrium (%) |
| --- | --- | --- | --- | --- |
| COCCc1cccc(NC(C)=O)c1 | C=C(O)Nc1cccc(CCOC)c1 | 24.3 | 25.1 | <1 |
| COCCc1cccc(NC(C)=O)c1 | COCCc1cccc(N=C(C)O)c1 | 10.4 | 10.9 | <1 |
| N#CCC(=O)c1cccc(O)c1 | N#CC=C(O)C1=CC=CC(=O)C1 | 19.7 | 19.3 | <1 |
| N#CCC(=O)c1cccc(O)c1 | N#CCC(=O)C1=CC=CC(=O)C1 | 18.0 | 17.1 | <1 |
| N#CCC(=O)c1cccc(O)c1 | N#CC=C(O)c1cccc(O)c1 | 3.2 | 3.4 | <1 |
| COCCC(C(=O)O)c1ccc(C(F)(F)F)cc1 | COCCC(=C(O)O)c1ccc(C(F)(F)F)cc1 | 19.0 | 19.4 | <1 |
| C#CC1CC(C2CC2)C(=O)O1 | C#CC1CC(C2CC2)=C(O)O1 | 23.3 | 23.3 | <1 |
| C#CCC(C)OC(=O)Cc1cccs1 | C#CCC(C)OC(O)=Cc1cccs1 | 21.9 | 21.7 | <1 |
| CC(=O)NC1CCN(C(=O)O)C(=O)C1 | CC(O)=NC1C=C(O)N(C(=O)O)CC1 | 29.9 | 30.7 | <1 |
| CC(=O)NC1CCN(C(=O)O)C(=O)C1 | CC(O)=NC1CCN(C(=O)O)C(=O)C1 | 11.6 | 12.0 | <1 |
| CC(=O)NC1CCN(C(=O)O)C(=O)C1 | C=C(O)NC1CCN(C(=O)O)C(=O)C1 | 24.4 | 25.4 | <1 |
| CC(=O)NC1CCN(C(=O)O)C(=O)C1 | CC(=O)NC1C=C(O)N(C(=O)O)CC1 | 16.4 | 16.6 | <1 |